C52 fullerenes with a closed shell (±0.17 eV), computed

| cage | pairs of pentagons that share an edge | roundness (shortest over longest axis) | energy above the lowest C52 cage with a closed shell (eV) |
| --- | --- | --- | --- |
| C52 no. 183 | 11 | 0.66 | 5.94 |
| C52 no. 42 | 12 | 0.62 | 6.31 |
| C52 no. 422 | 5 | 0.84 | 0.00 |
| C52 no. 391 | 9 | 0.71 | 4.76 |
| C52 no. 257 | 10 | 0.69 | 5.55 |
| C52 no. 64 | 11 | 0.63 | 5.90 |
| C52 no. 73 | 12 | 0.73 | 6.14 |
| C52 no. 430 | 7 | 0.87 | 1.49 |


| cage | pairs of pentagons that share an edge | roundness (shortest over longest axis) | energy above the lowest C52 cage with a closed shell (eV) |
| --- | --- | --- | --- |
| C52 no. 259 | 9 | 0.74 | 4.20 |
| C52 no. 279 | 9 | 0.74 | 3.95 |
| C52 no. 154 | 8 | 0.75 | 2.59 |
| C52 no. 256 | 9 | 0.81 | 3.47 |
| C52 no. 87 | 11 | 0.64 | 6.00 |
| C52 no. 390 | 8 | 0.73 | 2.94 |
| C52 no. 342 | 8 | 0.74 | 3.72 |
| C52 no. 420 | 7 | 0.84 | 1.96 |


C54 fullerenes with a closed shell (machine-learned potential, ±0.17 eV)

cage,pairs of pentagons that share an edge,roundness (shortest over longest axis),energy above the lowest C54 cage with a closed shell (eV)
C54 no. 353,7,0.83,2.12
C54 no. 571,7,0.89,2.29
C54 no. 344,8,0.74,3.37
C54 no. 266,10,0.77,4.59
C54 no. 213,10,0.65,5.98
C54 no. 17,12,0.62,6.52
C54 no. 5,12,0.58,6.99
C54 no. 219,11,0.60,7.01


C54 fullerenes with a closed shell (machine-learned potential, ±4 kcal/mol)

- C54 no. 184: pairs of pentagons that share an edge 8, roundness (shortest over longest axis) 0.69, energy above the lowest C54 cage with a closed shell 77.9 kcal/mol
- C54 no. 511: pairs of pentagons that share an edge 7, roundness (shortest over longest axis) 0.74, energy above the lowest C54 cage with a closed shell 78.2 kcal/mol
- C54 no. 270: pairs of pentagons that share an edge 9, roundness (shortest over longest axis) 0.65, energy above the lowest C54 cage with a closed shell 128.0 kcal/mol
- C54 no. 16: pairs of pentagons that share an edge 12, roundness (shortest over longest axis) 0.60, energy above the lowest C54 cage with a closed shell 157.6 kcal/mol
- C54 no. 348: pairs of pentagons that share an edge 6, roundness (shortest over longest axis) 0.82, energy above the lowest C54 cage with a closed shell 42.3 kcal/mol
- C54 no. 455: pairs of pentagons that share an edge 8, roundness (shortest over longest axis) 0.69, energy above the lowest C54 cage with a closed shell 102.7 kcal/mol
- C54 no. 483: pairs of pentagons that share an edge 9, roundness (shortest over longest axis) 0.74, energy above the lowest C54 cage with a closed shell 102.5 kcal/mol
- C54 no. 66: pairs of pentagons that share an edge 10, roundness (shortest over longest axis) 0.64, energy above the lowest C54 cage with a closed shell 145.3 kcal/mol
- C54 no. 359: pairs of pentagons that share an edge 8, roundness (shortest over longest axis) 0.73, energy above the lowest C54 cage with a closed shell 97.0 kcal/mol
- C54 no. 64: pairs of pentagons that share an edge 11, roundness (shortest over longest axis) 0.64, energy above the lowest C54 cage with a closed shell 159.4 kcal/mol
- C54 no. 521: pairs of pentagons that share an edge 8, roundness (shortest over longest axis) 0.70, energy above the lowest C54 cage with a closed shell 106.5 kcal/mol
- C54 no. 171: pairs of pentagons that share an edge 8, roundness (shortest over longest axis) 0.73, energy above the lowest C54 cage with a closed shell 74.8 kcal/mol
- C54 no. 336: pairs of pentagons that share an edge 7, roundness (shortest over longest axis) 0.79, energy above the lowest C54 cage with a closed shell 50.9 kcal/mol
- C54 no. 104: pairs of pentagons that share an edge 11, roundness (shortest over longest axis) 0.67, energy above the lowest C54 cage with a closed shell 141.1 kcal/mol
- C54 no. 100: pairs of pentagons that share an edge 9, roundness (shortest over longest axis) 0.69, energy above the lowest C54 cage with a closed shell 108.7 kcal/mol
- C54 no. 325: pairs of pentagons that share an edge 7, roundness (shortest over longest axis) 0.80, energy above the lowest C54 cage with a closed shell 55.8 kcal/mol
- C54 no. 301: pairs of pentagons that share an edge 8, roundness (shortest over longest axis) 0.71, energy above the lowest C54 cage with a closed shell 94.5 kcal/mol
- C54 no. 302: pairs of pentagons that share an edge 8, roundness (shortest over longest axis) 0.70, energy above the lowest C54 cage with a closed shell 88.6 kcal/mol
- C54 no. 186: pairs of pentagons that share an edge 9, roundness (shortest over longest axis) 0.67, energy above the lowest C54 cage with a closed shell 104.3 kcal/mol
- C54 no. 490: pairs of pentagons that share an edge 7, roundness (shortest over longest axis) 0.81, energy above the lowest C54 cage with a closed shell 49.1 kcal/mol


Isomers of C56 with a closed shell (machine-learned potential, ±17 kJ/mol)

| cage | pairs of pentagons that share an edge | roundness (shortest over longest axis) | energy above the lowest C56 cage with a closed shell (kJ/mol) |
| --- | --- | --- | --- |
| C56 no. 920 | 5 | 0.91 | 137 |
| C56 no. 908 | 6 | 0.87 | 162 |
| C56 no. 856 | 6 | 0.84 | 193 |
| C56 no. 783 | 7 | 0.80 | 262 |
| C56 no. 562 | 7 | 0.78 | 272 |
| C56 no. 800 | 7 | 0.80 | 307 |
| C56 no. 381 | 8 | 0.71 | 368 |
| C56 no. 729 | 7 | 0.74 | 386 |
| C56 no. 659 | 8 | 0.73 | 417 |
| C56 no. 389 | 9 | 0.79 | 418 |
| C56 no. 540 | 8 | 0.74 | 424 |
| C56 no. 258 | 8 | 0.66 | 454 |
| C56 no. 489 | 8 | 0.76 | 458 |
| C56 no. 792 | 8 | 0.81 | 465 |
| C56 no. 447 | 8 | 0.66 | 473 |
| C56 no. 267 | 9 | 0.64 | 485 |
| C56 no. 549 | 9 | 0.76 | 485 |
| C56 no. 366 | 9 | 0.68 | 506 |
| C56 no. 449 | 8 | 0.65 | 515 |
| C56 no. 618 | 9 | 0.66 | 521 |
| C56 no. 270 | 10 | 0.68 | 540 |
| C56 no. 227 | 10 | 0.64 | 574 |
| C56 no. 682 | 9 | 0.63 | 582 |
| C56 no. 584 | 9 | 0.70 | 596 |
| C56 no. 386 | 10 | 0.69 | 618 |
| C56 no. 116 | 11 | 0.63 | 676 |
| C56 no. 433 | 11 | 0.60 | 708 |
| C56 no. 240 | 11 | 0.63 | 743 |
| C56 no. 195 | 12 | 0.56 | 745 |
| C56 no. 134 | 12 | 0.60 | 784 |


Isomers of C60 with a closed shell (machine-learned potential, ±17 kJ/mol)

| cage | pairs of pentagons that share an edge | roundness (shortest over longest axis) | energy above the lowest C60 cage with a closed shell (kJ/mol) |
| --- | --- | --- | --- |
| C60 no. 1727 | 5 | 0.84 | 467 |
| C60 no. 1546 | 5 | 0.73 | 474 |
| C60 no. 1297 | 6 | 0.76 | 555 |
| C60 no. 1725 | 6 | 0.73 | 591 |
| C60 no. 1160 | 7 | 0.73 | 604 |
| C60 no. 432 | 8 | 0.68 | 733 |
| C60 no. 844 | 8 | 0.85 | 738 |
| C60 no. 704 | 8 | 0.69 | 763 |
| C60 no. 492 | 9 | 0.68 | 766 |
| C60 no. 1361 | 8 | 0.82 | 775 |
| C60 no. 360 | 8 | 0.66 | 796 |
| C60 no. 1239 | 8 | 0.68 | 823 |
| C60 no. 279 | 10 | 0.73 | 824 |
| C60 no. 109 | 9 | 0.65 | 827 |
| C60 no. 1204 | 8 | 0.62 | 834 |
| C60 no. 1236 | 8 | 0.68 | 835 |
| C60 no. 144 | 9 | 0.59 | 857 |
| C60 no. 1272 | 8 | 0.67 | 885 |
| C60 no. 191 | 10 | 0.65 | 889 |
| C60 no. 613 | 9 | 0.60 | 934 |